## Calculated reaction enthalpies from bond strengths (gas phase, 298.15 K, bond dissociation enthalpies in kcal/mol, from a machine-learned potential, ±0.5 kcal/mol)

FCCc1cccc(F)c1 + chlorine, ClCl → FCCc1cc(F)ccc1Cl + hydrogen chloride, Cl
Broken: C-H in FCCc1cccc(F)c1 113.7, Cl-Cl in chlorine, ClCl 57.8
Formed: C-Cl in FCCc1cc(F)ccc1Cl 97.6, H-Cl in hydrogen chloride, Cl 103.0
ΔH = 171.5 - 200.6 = -29.1 kcal/mol

Fc1cccc(CCCc2ccccc2)c1 + hydrogen, [H][H] → hydrogen fluoride, F + c1ccc(CCCc2ccccc2)cc1
Broken: F-C in Fc1cccc(CCCc2ccccc2)c1 126.6, H-H in hydrogen, [H][H] 104.1
Formed: F-H in hydrogen fluoride, F 136.3, C-H in c1ccc(CCCc2ccccc2)cc1 112.4
ΔH = 230.7 - 248.7 = -18.0 kcal/mol

N#CCCc1cccc(Br)c1 + water, O → N#CCCc1cccc(O)c1 + hydrogen bromide, Br
Broken: C-Br in N#CCCc1cccc(Br)c1 82.1, O-H in water, O 118.6
Formed: C-O in N#CCCc1cccc(O)c1 112.0, Br-H in hydrogen bromide, Br 87.2
ΔH = 200.7 - 199.2 = 1.5 kcal/mol